# Computed conformers of OB(O)c1nc(O[C@@H]2CCC[C@H](C(F)(F)F)C2)ns1 (gas phase, atoms numbered as in the SMILES, hydrogens last, ±0.004 eV)

| conformer | shape | energy above the lowest (eV) |
| --- | --- | --- |
| 1 | H20-O1-B2-O3 -180°; O1-B2-O3-H21 0°; O1-B2-C4-N5 0°; N5-C6-O7-C8 -179°; C6-O7-C8-C9 -159°; O7 on C8 equatorial; C13 on C12 equatorial | 0.000 |
| 2 | H20-O1-B2-O3 0°; O1-B2-O3-H21 180°; O1-B2-C4-N5 180°; N5-C6-O7-C8 178°; C6-O7-C8-C9 -80°; O7 on C8 equatorial; C13 on C12 equatorial | 0.003 |
| 3 | H20-O1-B2-O3 180°; O1-B2-O3-H21 180°; O1-B2-C4-N5 180°; N5-C6-O7-C8 180°; C6-O7-C8-C9 64°; O7 on C8 equatorial; C13 on C12 equatorial | 0.271 |
| 4 | H20-O1-B2-O3 0°; O1-B2-O3-H21 0°; O1-B2-C4-N5 180°; N5-C6-O7-C8 180°; C6-O7-C8-C9 -158°; O7 on C8 equatorial; C13 on C12 equatorial | 0.296 |